# Calculated conformers of C=CO[C@H](/C=C/c1ccncc1)CC(C)=O (isolated molecules, atoms numbered as in the SMILES, hydrogens last, ±0.1 kcal/mol)

conformer: shape, relative energy (kcal/mol)
1: C1-C2-O3-C4 6°; C2-O3-C4-C5 -80°; O3-C4-C5-C6 -10°; C5-C6-C7-C8 -8°; O3-C4-C13-C14 -171°, 0.00
2: C1-C2-O3-C4 0°; C2-O3-C4-C5 -73°; O3-C4-C5-C6 147°; C5-C6-C7-C8 17°; O3-C4-C13-C14 -165°, 0.15
3: C1-C2-O3-C4 1°; C2-O3-C4-C5 -159°; O3-C4-C5-C6 -3°; C5-C6-C7-C8 -11°; O3-C4-C13-C14 -169°, 0.40
4: C1-C2-O3-C4 8°; C2-O3-C4-C5 -82°; O3-C4-C5-C6 -5°; C5-C6-C7-C8 12°; O3-C4-C13-C14 -66°, 0.47
5: C1-C2-O3-C4 169°; C2-O3-C4-C5 -75°; O3-C4-C5-C6 -9°; C5-C6-C7-C8 -13°; O3-C4-C13-C14 -171°, 0.76